Conformers (computed, isolated molecules, atoms numbered as in the SMILES, hydrogens last, from a machine-learned potential, ±0.1 kcal/mol)

**CCC[C@](N)(O)c1ccc(C(F)(F)F)cc1**

conformer: shape, ΔE (kcal/mol)
1: C1-C2-C3-C4 -178°; C2-C3-C4-N5 180°; C3-C4-N5-H24 -63°; C3-C4-O6-H26 178°; C3-C4-C7-C8 97°, 0.00
2: C1-C2-C3-C4 175°; C2-C3-C4-N5 58°; C3-C4-N5-H24 175°; C3-C4-O6-H26 -179°; C3-C4-C7-C8 -90°, 0.37
3: C1-C2-C3-C4 177°; C2-C3-C4-N5 -61°; C3-C4-N5-H24 -53°; C3-C4-O6-H26 49°; C3-C4-C7-C8 -93°, 0.69
4: C1-C2-C3-C4 -71°; C2-C3-C4-N5 -174°; C3-C4-N5-H24 -64°; C3-C4-O6-H26 175°; C3-C4-C7-C8 -80°, 1.65
5: C1-C2-C3-C4 -178°; C2-C3-C4-N5 60°; C3-C4-N5-H24 45°; C3-C4-O6-H26 78°; C3-C4-C7-C8 -70°, 1.76

**CCC[C@](N)(O)c1ccc(OC)cc1**

1: C1-C2-C3-C4 179°; C2-C3-C4-N5 -62°; C3-C4-N5-H22 -62°; C3-C4-O6-H24 -171°; C3-C4-C7-C8 -100°, 0.00
2: C1-C2-C3-C4 -176°; C2-C3-C4-N5 176°; C3-C4-N5-H22 163°; C3-C4-O6-H24 79°; C3-C4-C7-C8 -65°, 1.02
3: C1-C2-C3-C4 176°; C2-C3-C4-N5 178°; C3-C4-N5-H22 -64°; C3-C4-O6-H24 -49°; C3-C4-C7-C8 -65°, 1.15
4: C1-C2-C3-C4 179°; C2-C3-C4-N5 61°; C3-C4-N5-H22 -61°; C3-C4-O6-H24 53°; C3-C4-C7-C8 101°, 1.52
5: C1-C2-C3-C4 73°; C2-C3-C4-N5 -70°; C3-C4-N5-H22 -59°; C3-C4-O6-H24 -174°; C3-C4-C7-C8 -101°, 1.57

**CCC[C@](N)(O)c1ccc([N+](=O)[O-])cc1**

1: C1-C2-C3-C4 -178°; C2-C3-C4-N5 -178°; C3-C4-N5-H23 -174°; C3-C4-O6-H25 56°; C3-C4-C7-C8 -72°, 0.00
2: C1-C2-C3-C4 -176°; C2-C3-C4-N5 176°; C3-C4-N5-H23 164°; C3-C4-O6-H25 79°; C3-C4-C7-C8 113°, 0.52
3: C1-C2-C3-C4 175°; C2-C3-C4-N5 56°; C3-C4-N5-H23 177°; C3-C4-O6-H25 -39°; C3-C4-C7-C8 111°, 1.22
4: C1-C2-C3-C4 93°; C2-C3-C4-N5 -178°; C3-C4-N5-H23 -62°; C3-C4-O6-H25 176°; C3-C4-C7-C8 -78°, 1.34
5: C1-C2-C3-C4 72°; C2-C3-C4-N5 -66°; C3-C4-N5-H23 -168°; C3-C4-O6-H25 53°; C3-C4-C7-C8 -94°, 1.71